Vibrations of CCc1nc2ccc(C3CC3)cc2[nH]1, C12H14N2 (calculated, isolated molecules, harmonic):

Vibrational wavenumbers, cm⁻¹: 14, 47, 97, 129, 151, 202, 226, 265, 273, 316, 383, 422, 431, 459, 460, 545, 604, 646, 667, 705, 734, 774, 796, 802, 827, 832, 849, 855, 910, 930, 965, 971, 975, 1040, 1050, 1059, 1073, 1095, 1109, 1132, 1148, 1169, 1206, 1206, 1237, 1252, 1295, 1307, 1321, 1350, 1371, 1413, 1420, 1453, 1476, 1490, 1491, 1502, 1510, 1514, 1542, 1592, 1629, 1680, 3033, 3053, 3070, 3128, 3144, 3145, 3147, 3164, 3176, 3178, 3205, 3230, 3243, 3674
Zero-point energy: 6.446 eV
Entropy at 298.15 K (vibrations below 60 cm^-1 counted as 60): 457.2 J/(mol K)
Rotational constants (GHz): 2.745, 0.313, 0.290